# Computed bond strengths (gas phase, 298.15 K, some bonds left out, ±0.4 kcal/mol)

## N#CCC#CCN

{"bond": "C-C", "radicals_formed": "[C]#N + [CH2]C#CCN", "bond_dissociation_enthalpy_kcal_per_mol": 105.4}
{"bond": "C-C", "radicals_formed": "[CH2]C#N + [C]#CCN", "bond_dissociation_enthalpy_kcal_per_mol": 113.5}
{"bond": "C-C", "radicals_formed": "[C]#CCC#N + [CH2]N", "bond_dissociation_enthalpy_kcal_per_mol": 118.1}
{"bond": "C-N", "radicals_formed": "[CH2]C#CCC#N + amino radical ([NH2])", "bond_dissociation_enthalpy_kcal_per_mol": 74.2}
{"bond": "C-H", "radicals_formed": "N#C[CH]C#CCN + hydrogen atom ([H])", "bond_dissociation_enthalpy_kcal_per_mol": 83.1}
{"bond": "C-H", "radicals_formed": "N#CCC#C[CH]N + hydrogen atom ([H])", "bond_dissociation_enthalpy_kcal_per_mol": 81.6}
{"bond": "N-H", "radicals_formed": "N#CCC#CC[NH] + hydrogen atom ([H])", "bond_dissociation_enthalpy_kcal_per_mol": 101.7}

## C=C(C)C(N)C(=O)O

{"bond": "C-C", "radicals_formed": "C=[C]C(N)C(=O)O + methyl radical ([CH3])", "bond_dissociation_enthalpy_kcal_per_mol": 101.8}
{"bond": "C-C", "radicals_formed": "C=[C]C + N[CH]C(=O)O", "bond_dissociation_enthalpy_kcal_per_mol": 78.0}
{"bond": "C-N", "radicals_formed": "C=C(C)[CH]C(=O)O + amino radical ([NH2])", "bond_dissociation_enthalpy_kcal_per_mol": 69.1}
{"bond": "C-C", "radicals_formed": "C=C(C)[CH]N + O=[C]O", "bond_dissociation_enthalpy_kcal_per_mol": 72.0}
{"bond": "C-O", "radicals_formed": "C=C(C)C(N)[C]=O + hydroxyl radical ([OH])", "bond_dissociation_enthalpy_kcal_per_mol": 108.8}
{"bond": "C-H", "radicals_formed": "[CH]=C(C)C(N)C(=O)O + hydrogen atom ([H])", "bond_dissociation_enthalpy_kcal_per_mol": 111.5}
{"bond": "C-H", "radicals_formed": "[CH2]C(=C)C(N)C(=O)O + hydrogen atom ([H])", "bond_dissociation_enthalpy_kcal_per_mol": 89.4}
{"bond": "C-H", "radicals_formed": "C=C(C)[C](N)C(=O)O + hydrogen atom ([H])", "bond_dissociation_enthalpy_kcal_per_mol": 73.7}
{"bond": "N-H", "radicals_formed": "C=C(C)C([NH])C(=O)O + hydrogen atom ([H])", "bond_dissociation_enthalpy_kcal_per_mol": 102.2}